Geometry and vibrations (calculated, isolated molecules, Å, at the energy minimum)

COC/N=C\C[N+](=O)[O-], C4H8N2O3:

17
COC/N=C\C[N+](=O)[O-]
C -0.6305 -1.0760 -1.8786
O -0.6623 -1.3625 -0.4914
C 0.6130 -1.6635 0.0167
N 1.5139 -0.5366 0.1880
C 1.0652 0.5989 0.5249
C -0.3725 0.9741 0.8148
N -0.3870 2.2672 1.5619
O 0.1226 3.2271 1.0034
O -0.8983 2.2794 2.6691
H -1.6549 -0.8938 -2.1886
H -0.0225 -0.1936 -2.0931
H -0.2282 -1.9231 -2.4384
H 1.1139 -2.3754 -0.6422
H 0.4659 -2.1305 0.9912
H 1.7808 1.4091 0.6378
H -0.9296 1.1557 -0.1004
H -0.8896 0.2436 1.4249

Harmonic vibrations (cm^-1): 30, 39, 86, 126, 153, 188, 238, 368, 402, 450, 486, 632, 698, 774, 793, 943, 957, 973, 1033, 1066, 1103, 1159, 1187, 1223, 1228, 1317, 1325, 1403, 1408, 1422, 1444, 1479, 1502, 1508, 1520, 1616, 1718, 3013, 3040, 3076, 3094, 3108, 3131, 3148, 3187
Zero-point energy: 84.1 kcal/mol
Entropy at 298.15 K (vibrations below 60 cm^-1 counted as 60): 409.5 J/(mol K)
Rotational constants (GHz): 3.344, 0.832, 0.800

Cc1cccc2ccc(CN)cc12, C12H13N:

26
Cc1cccc2ccc(CN)cc12
C 1.2538 2.3538 -1.3588
C 1.3640 0.8562 -1.3465
C 2.3184 0.2199 -2.1039
C 2.4358 -1.1868 -2.1174
C 1.5902 -1.9548 -1.3627
C 0.5933 -1.3430 -0.5647
C -0.2925 -2.1137 0.2306
C -1.2538 -1.5156 0.9988
C -1.3882 -0.1057 1.0098
C -2.4654 0.5294 1.8458
N -2.3832 0.0612 3.2295
C -0.5356 0.6579 0.2517
C 0.4742 0.0706 -0.5549
H 1.3831 2.7721 -0.3599
H 2.0140 2.7845 -2.0066
H 0.2771 2.6753 -1.7224
H 2.9943 0.8120 -2.7070
H 3.1968 -1.6519 -2.7281
H 1.6698 -3.0339 -1.3657
H -0.1931 -3.1917 0.2195
H -1.9165 -2.1059 1.6162
H -3.4424 0.2301 1.4606
H -2.3967 1.6175 1.7398
H -3.1397 0.4487 3.7769
H -1.5192 0.3788 3.6496
H -0.6385 1.7351 0.2698

Harmonic vibrations (cm^-1): 48, 88, 155, 176, 193, 209, 242, 280, 330, 369, 418, 439, 486, 520, 530, 545, 572, 663, 718, 726, 764, 794, 838, 853, 867, 900, 910, 915, 982, 991, 995, 1000, 1063, 1070, 1082, 1092, 1162, 1176, 1182, 1224, 1229, 1274, 1292, 1305, 1370, 1409, 1411, 1419, 1424, 1478, 1493, 1495, 1513, 1514, 1548, 1631, 1648, 1657, 1678, 2995, 3034, 3056, 3095, 3127, 3171, 3173, 3179, 3181, 3199, 3200, 3501, 3591
Zero-point energy: 138.5 kcal/mol
Entropy at 298.15 K (vibrations below 60 cm^-1 counted as 60): 433.6 J/(mol K)
Rotational constants (GHz): 1.606, 0.546, 0.418

C#CC/C=C\OC[Si](C)(C)C, C9H16OSi:

27
C#CC/C=C\OC[Si](C)(C)C
C 2.5163 -3.0803 -3.5917
C 1.6439 -2.3020 -3.2988
C 0.5694 -1.3756 -2.9377
C -0.5521 -2.0619 -2.2110
C -1.0493 -1.6303 -1.0532
O -0.5846 -0.5093 -0.4388
C -1.0678 -0.3127 0.8947
Si -0.2681 1.2579 1.5752
C 1.5791 1.0149 1.5917
C -0.9225 1.5135 3.3053
C -0.7339 2.6840 0.4701
H 3.2876 -3.7627 -3.8466
H 0.1944 -0.9063 -3.8502
H 0.9707 -0.5785 -2.3134
H -0.9836 -2.9505 -2.6475
H -1.8601 -2.1409 -0.5465
H -0.8126 -1.1803 1.5139
H -2.1610 -0.2291 0.8842
H 1.8627 0.1850 2.2401
H 1.9456 0.7960 0.5884
H 2.0905 1.9092 1.9503
H -0.6797 0.6698 3.9525
H -0.4874 2.4083 3.7528
H -2.0061 1.6378 3.3069
H -0.4109 2.4938 -0.5537
H -1.8136 2.8391 0.4576
H -0.2668 3.6110 0.8054

Harmonic vibrations (cm^-1): 10, 18, 45, 64, 84, 136, 140, 154, 157, 162, 185, 199, 208, 229, 300, 319, 338, 402, 548, 607, 638, 643, 648, 679, 683, 706, 718, 730, 742, 782, 824, 867, 887, 887, 928, 932, 944, 1000, 1090, 1151, 1239, 1241, 1278, 1289, 1290, 1296, 1313, 1326, 1430, 1457, 1461, 1461, 1467, 1471, 1478, 1478, 1483, 1721, 2175, 2986, 3029, 3030, 3030, 3034, 3038, 3100, 3110, 3112, 3113, 3114, 3118, 3119, 3162, 3208, 3467
Zero-point energy: 140.0 kcal/mol
Entropy at 298.15 K (vibrations below 60 cm^-1 counted as 60): 530.4 J/(mol K)
Rotational constants (GHz): 1.828, 0.367, 0.347